Calculated positions (Å), a relaxed molecule. Atoms in the order of the SMILES, hydrogens last

CCCCP(=O)(O)O:

Double bond: P5=O6

atom  x (Å)   y (Å)   z (Å)
C1    -1.885  -1.132  -1.743
C2    -0.558  -0.910  -1.033
C3    -0.300  0.570   -0.775
C4    1.028   0.857   -0.074
P5    1.096   0.332   1.630
O6    0.937   -1.087  1.956
O7    2.491   0.935   2.106
O8    -0.007  1.262   2.305
H9    -2.067  -2.188  -1.926
H10   -2.713  -0.749  -1.144
H11   -1.906  -0.616  -2.704
H12   0.258   -1.311  -1.638
H13   -0.538  -1.457  -0.090
H14   -1.118  0.990   -0.188
H15   -0.302  1.102   -1.729
H16   1.245   1.927   -0.071
H17   1.856   0.363   -0.587
H18   2.940   0.319   2.691
H19   -0.459  0.795   3.013